**Reaction thermochemistry, calculated (gas phase, 298.15 K, machine-learned potential, ±3 kJ/mol)**

reaction: type, heat of reaction (kJ/mol), ΔG (kJ/mol), log10 K
- CSc1nc(CO)co1 + ClCl (chlorine) ⇌ CSc1nc(C(O)Cl)co1 + Cl (hydrogen chloride): chlorination of a saturated carbon, -136, -132, 23.1
- CSc1nc(CO)co1 + ClCl (chlorine) ⇌ CSc1nc(CO)c(Cl)o1 + Cl (hydrogen chloride): chlorination of the aromatic ring, -106, -104, 18.3
- CSc1nc(CO)co1 + C (methane) ⇌ CO (methanol) + CSc1nc(C)co1: exchange of groups with methane, 18, 10, -1.7
- CSc1nc(CO)co1 ⇌ CSc1nc(C=O)co1 + [H][H] (hydrogen): loss of hydrogen from the alcohol, 70, 34, -6.0
- NC(=O)Nc1cccs1 + O[N+](=O)[O-] (nitric acid) ⇌ NC(=O)Nc1cc([N+](=O)[O-])cs1 + O (water): nitration of the aromatic ring with nitric acid, -124, -117, 20.4
- NC(=O)Nc1cccs1 + O[N+](=O)[O-] (nitric acid) ⇌ NC(=O)Nc1ccc([N+](=O)[O-])s1 + O (water): nitration of the aromatic ring with nitric acid, -116, -109, 19.1
- NC(=O)Nc1cccs1 + ClCl (chlorine) ⇌ NC(=O)Nc1ccc(Cl)s1 + Cl (hydrogen chloride): chlorination of the aromatic ring, -104, -102, 17.8
- NC(=O)Nc1cccs1 + O (water) ⇌ N (ammonia) + O=C(O)Nc1cccs1: hydrolysis of the C(=O)-N bond, -1, 1, -0.1
- N#Cc1cnc(O)cn1 + O[N+](=O)[O-] (nitric acid) ⇌ N#Cc1cnc(O)c([N+](=O)[O-])n1 + O (water): nitration of the aromatic ring with nitric acid, -99, -92, 16.2
- N#Cc1cnc(O)cn1 + ClCl (chlorine) ⇌ N#Cc1ncc(O)nc1Cl + Cl (hydrogen chloride): chlorination of the aromatic ring, -116, -114, 20.0
- N#Cc1cnc(O)cn1 + ClCl (chlorine) ⇌ N#Cc1cnc(O)c(Cl)n1 + Cl (hydrogen chloride): chlorination of the aromatic ring, -115, -113, 19.8
- N#Cc1cnc(O)cn1 + O[N+](=O)[O-] (nitric acid) ⇌ N#Cc1ncc(O)nc1[N+](=O)[O-] + O (water): nitration of the aromatic ring with nitric acid, -83, -78, 13.7
- NCC(=O)Cl + O (water) ⇌ NCC(=O)O (glycine) + Cl (hydrogen chloride): hydrolysis of the acyl chloride, -37, -34, 6.0
- NCC(=O)Cl + C (methane) ⇌ CC(=O)Cl (acetyl chloride) + CN (methylamine): exchange of groups with methane, 21, 13, -2.2
- NCC(=O)Cl + ClCl (chlorine) ⇌ NC(Cl)C(=O)Cl + Cl (hydrogen chloride): chlorination of a saturated carbon, -119, -116, 20.3
- NCC(=O)Cl + C (methane) ⇌ CCN (ethylamine) + O=CCl: exchange of groups with methane, 49, 42, -7.3